A distorted molecule: calculated positions (Å) and forces (kcal/mol/Å, ±0.2); atoms in the order of the SMILES, hydrogens last

CC(=O)N[C@@H]1NC(=O)[C@H]1C=O:

Energy above the relaxed shape: 56.4 kcal/mol

atom x y z Fx Fy Fz
C1 -2.428 -0.941 2.054 74.7 95.7 46.1
C2 -1.558 0.149 1.139 -56.1 -100.6 45.1
O3 -2.095 1.088 0.698 -36.9 87.5 -26.6
N4 -0.367 -0.252 0.743 52.0 -51.4 23.1
C5 0.414 0.423 -0.174 -49.1 135.5 -20.0
N6 -0.269 0.473 -1.609 55.8 -21.2 69.5
C7 0.904 -0.017 -2.134 -42.7 20.2 -38.2
O8 1.133 -0.182 -3.301 27.0 -10.4 -1.1
C9 1.637 -0.160 -0.776 -4.4 30.4 -41.5
C10 2.934 0.696 -0.713 -59.3 -257.9 -124.3
O11 2.896 1.617 -0.137 19.0 280.0 160.2
H12 -1.695 -1.536 2.636 -19.4 -6.3 -13.9
H13 -3.127 -1.390 1.443 -25.7 -29.4 -26.2
H14 -2.947 -0.261 2.811 11.7 -23.1 -24.6
H15 -0.080 -1.177 0.996 0.2 -3.7 3.6
H16 0.517 1.626 0.176 0.4 -78.0 -18.9
H17 -1.084 0.970 -1.926 4.0 0.6 -5.7
H18 1.780 -1.161 -0.598 13.8 -56.1 15.2
H19 3.753 0.266 -1.221 35.0 -11.4 -22.0